Calculated molecules in contact (gas phase, best geometry found, against the relaxed molecules far apart, machine-learned potential, ±0.004 eV)

| pair | interaction energy (eV) | closest contact |
| --- | --- | --- |
| N[C@@](O)(Cl)C[SiH3] with fluorobenzene (Fc1ccccc1) | -0.162 | H···F 2.43 Å |
| C=CC(F)(F)F with tetrahydrofuran (C1CCOC1) | -0.181 | H···O 2.26 Å |
| CC(=O)[C@@H](C)Cl with bromomethane (CBr) | -0.222 | O···H 2.30 Å |
| NC(=O)NCO with OC=O | -0.687 | O···H 1.65 Å |
| CC[N+](=O)[O-] with dimethylamine (CNC) | -0.269 | O···H 2.61 Å |
| N#CC1CC1 with acetone (CC(C)=O) | -0.312 | H···O 2.52 Å |
| formate (O=C[O-]) with uracil (O=c1cc[nH]c(=O)[nH]1) | -1.581 | O···H 1.59 Å |
| C=CC[S@@](C)=O with ethanol (CCO) | -0.362 | O···H 1.89 Å |